Calculated conformers of COC[C@@H]1O[C@H]1[S@](C)=O (isolated molecules, atoms numbered as in the SMILES, hydrogens last, machine-learned potential, ±0.1 kcal/mol)

| conformer | shape | relative energy (kcal/mol) |
| --- | --- | --- |
| 1 | C1-O2-C3-C4 69°; O2-C3-C4-O5 -89°; O5-C6-S7-C8 -72° | 0.00 |
| 2 | C1-O2-C3-C4 -177°; O2-C3-C4-O5 54°; O5-C6-S7-C8 -73° | 0.22 |
| 3 | C1-O2-C3-C4 180°; O2-C3-C4-O5 -86°; O5-C6-S7-C8 -71° | 0.23 |
| 4 | C1-O2-C3-C4 -71°; O2-C3-C4-O5 168°; O5-C6-S7-C8 -74° | 0.28 |
| 5 | C1-O2-C3-C4 177°; O2-C3-C4-O5 166°; O5-C6-S7-C8 -70° | 0.82 |